Electron affinities of radicals, calculated (isolated molecules, 298.15 K, from a machine-learned potential, ±2 kJ/mol)

radical,anion,electron affinity (kJ/mol)
O=C(O)[CH]OC(=O)CBr,O=C(O)[CH-]OC(=O)CBr,207.8
O=C(O)COC(=O)[CH]Br,O=C(O)COC(=O)[CH-]Br,281.8
[O]C(=O)COC(=O)CBr,O=C([O-])COC(=O)CBr,393.9